## Computed bond dissociation enthalpies (gas phase, 298.15 K, from a machine-learned potential, ±0.02 eV)

### O=CC1CCOC1=O

bond	radicals formed	bond dissociation enthalpy (eV)
C-H	O=CC1[CH]COC1=O + [H] (hydrogen atom)	4.330
C-H	O=CC1C[CH]OC1=O + [H] (hydrogen atom)	4.235
C-H	O=[C]C1CCOC1=O + [H] (hydrogen atom)	3.981
C-H	O=C[C]1CCOC1=O + [H] (hydrogen atom)	3.827
C-C	[CH]=O (formyl radical) + O=C1[CH]CCO1	3.358

### O=CC1COC(=O)C1

bond	radicals formed	bond dissociation enthalpy (eV)
C-H	O=CC1[CH]OC(=O)C1 + [H] (hydrogen atom)	4.197
C-H	O=CC1[CH]C(=O)OC1 + [H] (hydrogen atom)	4.150
C-H	O=[C]C1COC(=O)C1 + [H] (hydrogen atom)	3.906
C-H	O=C[C]1COC(=O)C1 + [H] (hydrogen atom)	3.827
C-C	[CH]=O (formyl radical) + O=C1C[CH]CO1	3.470

### C#CCC1(C)OCCO1

bond	radicals formed	bond dissociation enthalpy (eV)
C-H	[C]#CCC1(C)OCCO1 + [H] (hydrogen atom)	5.778
C-C	[C]#C + [CH2]C1(C)OCCO1	5.504
C-H	C#CCC1([CH2])OCCO1 + [H] (hydrogen atom)	4.514
C-H	C#CCC1(C)O[CH]CO1 + [H] (hydrogen atom)	4.139
C-H	C#C[CH]C1(C)OCCO1 + [H] (hydrogen atom)	3.932
C-C	C#CC[C]1OCCO1 + [CH3] (methyl radical)	3.807
C-C	C#C[CH2] + C[C]1OCCO1	3.247

### CC(=O)C1(C)OCCO1

bond	radicals formed	bond dissociation enthalpy (eV)
C-H	[CH2]C1(C(C)=O)OCCO1 + [H] (hydrogen atom)	4.515
C-H	[CH2]C(=O)C1(C)OCCO1 + [H] (hydrogen atom)	4.188
C-H	CC(=O)C1(C)O[CH]CO1 + [H] (hydrogen atom)	4.145
C-C	[CH3] (methyl radical) + CC1([C]=O)OCCO1	3.635
C-C	C[C]=O (acetyl radical) + C[C]1OCCO1	3.310
C-C	CC(=O)[C]1OCCO1 + [CH3] (methyl radical)	3.307